## Reaction enthalpies from bond strengths, computed (gas phase, 298.15 K, bond dissociation enthalpies in kcal/mol, ±0.5 kcal/mol)

CSc1ccc(C=O)cn1 + C → CSc1ccc(C(C)=O)cn1 + [H][H]: ΔH 6.4 kcal/mol
  broken: C-H in CSc1ccc(C=O)cn1 91.1, C-H in C 104.7
  formed: C-C in CSc1ccc(C(C)=O)cn1 85.3, H-H in [H][H] 104.1